Conformers (calculated, gas phase, atoms numbered as in the SMILES, hydrogens last, ±0.004 eV)

**OB(O)[C@@H]1N[C@H]1C(F)(F)F**

conformer: shape, energy above the lowest (eV)
1: H11-O1-B2-O3 175°; O1-B2-O3-H12 -1°; O1-B2-C4-N5 4°; N5-C6-C7-F8 -83°; hydrogen bond O1-H···N5 2.23 Å, 0.000
2: H11-O1-B2-O3 -1°; O1-B2-O3-H12 180°; O1-B2-C4-N5 22°; N5-C6-C7-F8 -80°, 0.056
3: H11-O1-B2-O3 -1°; O1-B2-O3-H12 0°; O1-B2-C4-N5 24°; N5-C6-C7-F8 161°, 0.172

**CP(C)[C@@H](CC=O)COc1ccccc1**

1: C1-P2-C4-C5 64°; P2-C4-C5-C6 -165°; C4-C5-C6-O7 5°; P2-C4-C8-O9 61°; C4-C8-O9-C10 77°, 0.000
2: C1-P2-C4-C5 -38°; P2-C4-C5-C6 -158°; C4-C5-C6-O7 60°; P2-C4-C8-O9 179°; C4-C8-O9-C10 179°, 0.061
3: C1-P2-C4-C5 -84°; P2-C4-C5-C6 -167°; C4-C5-C6-O7 -140°; P2-C4-C8-O9 172°; C4-C8-O9-C10 -77°, 0.076
4: C1-P2-C4-C5 170°; P2-C4-C5-C6 -167°; C4-C5-C6-O7 -115°; P2-C4-C8-O9 74°; C4-C8-O9-C10 -178°, 0.082
5: C1-P2-C4-C5 175°; P2-C4-C5-C6 -61°; C4-C5-C6-O7 143°; P2-C4-C8-O9 169°; C4-C8-O9-C10 179°, 0.090

**CC(=O)CCOCCF**

1: C1-C2-C4-C5 -179°; C2-C4-C5-O6 180°; C4-C5-O6-C7 -179°; C5-O6-C7-C8 -175°; O6-C7-C8-F9 72°, 0.000
2: C1-C2-C4-C5 116°; C2-C4-C5-O6 -63°; C4-C5-O6-C7 165°; C5-O6-C7-C8 81°; O6-C7-C8-F9 -72°, 0.010
3: C1-C2-C4-C5 113°; C2-C4-C5-O6 -63°; C4-C5-O6-C7 175°; C5-O6-C7-C8 -179°; O6-C7-C8-F9 180°, 0.017
4: C1-C2-C4-C5 -38°; C2-C4-C5-O6 -56°; C4-C5-O6-C7 179°; C5-O6-C7-C8 -170°; O6-C7-C8-F9 71°, 0.023
5: C1-C2-C4-C5 172°; C2-C4-C5-O6 177°; C4-C5-O6-C7 -174°; C5-O6-C7-C8 -85°; O6-C7-C8-F9 72°, 0.034

**COC(=O)C/C=C/CC#N**

1: C1-O2-C3-O4 1°; O2-C3-C5-C6 63°; C3-C5-C6-C7 116°; C6-C7-C8-C9 1°, 0.000
2: C1-O2-C3-O4 0°; O2-C3-C5-C6 -178°; C3-C5-C6-C7 -123°; C6-C7-C8-C9 4°, 0.005
3: C1-O2-C3-O4 0°; O2-C3-C5-C6 -173°; C3-C5-C6-C7 126°; C6-C7-C8-C9 -124°, 0.008
4: C1-O2-C3-O4 -1°; O2-C3-C5-C6 154°; C3-C5-C6-C7 -133°; C6-C7-C8-C9 -126°, 0.017
5: C1-O2-C3-O4 -1°; O2-C3-C5-C6 153°; C3-C5-C6-C7 1°; C6-C7-C8-C9 1°, 0.028